Computed geometry and vibrations of CC#C/C=C(/C)CCO, C8H12O (gas phase, Å, at the energy minimum):

Vibrational wavenumbers, cm⁻¹: 20, 33, 78, 100, 131, 182, 224, 259, 275, 309, 363, 377, 420, 461, 518, 601, 772, 826, 848, 885, 976, 1005, 1054, 1057, 1062, 1084, 1102, 1192, 1205, 1216, 1274, 1337, 1373, 1392, 1418, 1420, 1434, 1478, 1489, 1490, 1492, 1498, 1525, 1684, 2296, 3002, 3029, 3037, 3047, 3088, 3096, 3104, 3120, 3124, 3128, 3158, 3804
Zero-point energy: 472.3 kJ/mol
Entropy at 298.15 K (vibrations below 60 cm^-1 counted as 60): 437.8 J/(mol K)
Rotational constants (GHz): 2.241, 0.981, 0.755

21
CC#C/C=C(/C)CCO C8H12O
C -3.412 0.276 1.723
C -1.963 0.234 1.560
C -0.764 0.201 1.405
C 0.651 0.201 1.227
C 1.284 -0.302 0.150
C 2.777 -0.249 0.045
C 0.550 -0.904 -1.013
C 0.376 0.100 -2.150
O -0.507 1.152 -1.814
H -3.788 -0.676 2.092
H -3.696 1.052 2.431
H -3.896 0.488 0.771
H 1.240 0.639 2.023
H 3.223 0.251 0.902
H 3.188 -1.258 -0.020
H 3.086 0.277 -0.859
H -0.436 -1.252 -0.704
H 1.115 -1.759 -1.391
H 1.351 0.498 -2.452
H -0.061 -0.397 -3.015
H -0.317 1.425 -0.911